# Bond dissociation enthalpies, calculated (isolated molecules, 298.15 K, ±0.02 eV)

## C#CC(Cc1ccc(N)cc1)OC(C)=O

bond: radicals formed | bond dissociation enthalpy (eV)
C-C: [C]#C + CC(=O)O[CH]Cc1ccc(N)cc1 | 5.273
C-C: C#C[CH]OC(C)=O + [CH2]c1ccc(N)cc1 | 2.876
C-C: C#CC([CH2])OC(C)=O + Nc1cc[c]cc1 | 4.592
C-N: C#CC(Cc1cc[c]cc1)OC(C)=O + [NH2] | 4.520
C-O: C#C[CH]Cc1ccc(N)cc1 + CC([O])=O | 3.327
C-O: C#CC([O])Cc1ccc(N)cc1 + C[C]=O | 4.373
C-C: C#CC(Cc1ccc(N)cc1)O[C]=O + [CH3] | 4.098
C-H: [C]#CC(Cc1ccc(N)cc1)OC(C)=O + [H] | 5.787
C-H: C#C[C](Cc1ccc(N)cc1)OC(C)=O + [H] | 3.851
C-H: C#CC([CH]c1ccc(N)cc1)OC(C)=O + [H] | 3.881
C-H: C#CC(Cc1[c]cc(N)cc1)OC(C)=O + [H] | 4.884
C-H: C#CC(Cc1c[c]c(N)cc1)OC(C)=O + [H] | 4.906
N-H: C#CC(Cc1ccc([NH])cc1)OC(C)=O + [H] | 3.926
C-H: C#CC(Cc1ccc(N)cc1)OC([CH2])=O + [H] | 4.277

## CNC(=O)n1ncc(CCl)c1OC(=O)Sc1nnns1

C-N: [CH3] + [NH]C(=O)n1ncc(CCl)c1OC(=O)Sc1nnns1 | 4.352
C-N: C[NH] + O=[C]n1ncc(CCl)c1OC(=O)Sc1nnns1 | 4.627
C-N: CN[C]=O + O=C(OC1=C(CCl)C=N[N]1)Sc1nnns1 | 4.224
C-C: CNC(=O)n1nc[c]c1OC(=O)Sc1nnns1 + [CH2]Cl | 4.746
C-Cl: [CH2]c1cnn(C(=O)NC)c1OC(=O)Sc1nnns1 + [Cl] | 3.141
C-O: CNC(=O)n1[c]c(CCl)cn1 + [O]C(=O)Sc1nnns1 | 4.705
C-O: CNC(=O)n1ncc(CCl)c1[O] + O=[C]Sc1nnns1 | 2.718
C-S: CNC(=O)n1ncc(CCl)c1O[C]=O + [S]c1nnns1 | 3.355
C-S: CNC(=O)n1ncc(CCl)c1OC(=O)[S] + [c]1nnns1 | 3.966
C-H: [CH2]NC(=O)n1ncc(CCl)c1OC(=O)Sc1nnns1 + [H] | 4.091
N-H: C[N]C(=O)n1ncc(CCl)c1OC(=O)Sc1nnns1 + [H] | 4.873
C-H: CNC(=O)n1n[c]c(CCl)c1OC(=O)Sc1nnns1 + [H] | 5.091
C-H: CNC(=O)n1ncc([CH]Cl)c1OC(=O)Sc1nnns1 + [H] | 3.845

## O=CCOC(=O)NCBr

C-C: [CH]=O + [CH2]OC(=O)NCBr | 3.469
C-O: [CH2]C=O + [O]C(=O)NCBr | 3.494
C-O: [O]CC=O + O=[C]NCBr | 4.335
C-N: O=[C]OCC=O + [NH]CBr | 4.443
C-N: [NH]C(=O)OCC=O + [CH2]Br | 4.146
C-Br: [CH2]NC(=O)OCC=O + [Br] | 2.779
C-H: O=[C]COC(=O)NCBr + [H] | 3.853
C-H: O=C[CH]OC(=O)NCBr + [H] | 3.853
N-H: O=CCOC(=O)[N]CBr + [H] | 4.788
C-H: O=CCOC(=O)N[CH]Br + [H] | 4.160

## CN(C)c1cnc(Br)cn1

C-N: [CH3] + C[N]c1cnc(Br)cn1 | 3.196
C-N: C[N]C + Brc1cn[c]cn1 | 4.233
C-Br: CN(C)c1cn[c]cn1 + [Br] | 3.411
C-H: [CH2]N(C)c1cnc(Br)cn1 + [H] | 3.948
C-H: CN(C)c1[c]nc(Br)cn1 + [H] | 4.556
C-H: CN(C)c1cnc(Br)[c]n1 + [H] | 4.686

## O=[N+]([O-])C1CCC(C2CC2)CC1

C-C: O=[N+]([O-])C1CC[CH]CC1 + [CH]1CC1 | 4.286
C-H: O=[N+]([O-])[C]1CCC(C2CC2)CC1 + [H] | 4.095
C-H: O=[N+]([O-])C1[CH]CC(C2CC2)CC1 + [H] | 4.318
C-H: O=[N+]([O-])C1C[CH]C(C2CC2)CC1 + [H] | 4.315
C-H: O=[N+]([O-])C1CC[C](C2CC2)CC1 + [H] | 4.191
C-H: O=[N+]([O-])C1CCC([C]2CC2)CC1 + [H] | 4.624
C-H: O=[N+]([O-])C1CCC(C2[CH]C2)CC1 + [H] | 4.725
C-N: O=[N+][O-] + [CH]1CCC(C2CC2)CC1 | 2.750

## C=Cc1cccc(C(=O)NCC#N)c1

C-C: [CH]=C + N#CCNC(=O)c1c[c]ccc1 | 5.046
C-C: C=Cc1c[c]ccc1 + N#CCN[C]=O | 4.449
C-N: C=Cc1cccc([C]=O)c1 + N#CC[NH] | 4.168
C-N: C=Cc1cccc(C([NH])=O)c1 + [CH2]C#N | 3.627
C-C: [CH2]NC(=O)c1cccc(C=C)c1 + [C]#N | 4.756
C-H: [CH]=Cc1cccc(C(=O)NCC#N)c1 + [H] | 4.814
C-H: C=[C]c1cccc(C(=O)NCC#N)c1 + [H] | 4.491
C-H: C=Cc1[c]ccc(C(=O)NCC#N)c1 + [H] | 4.882
C-H: C=Cc1c[c]cc(C(=O)NCC#N)c1 + [H] | 4.904
C-H: C=Cc1cc[c]c(C(=O)NCC#N)c1 + [H] | 4.827
N-H: C=Cc1cccc(C(=O)[N]CC#N)c1 + [H] | 4.639
C-H: C=Cc1cccc(C(=O)N[CH]C#N)c1 + [H] | 3.651
C-H: C=Cc1[c]c(C(=O)NCC#N)ccc1 + [H] | 4.826

## c1ccc(Cc2cnn[nH]2)cc1

C-C: [c]1ccccc1 + [CH2]c1cnn[nH]1 | 3.967
C-C: [CH2]c1ccccc1 + [c]1cnn[nH]1 | 4.359
C-H: [c]1ccc(Cc2cnn[nH]2)cc1 + [H] | 4.907
C-H: [c]1cccc(Cc2cnn[nH]2)c1 + [H] | 4.893
C-H: [c]1ccccc1Cc1cnn[nH]1 + [H] | 4.889
C-H: [CH](c1ccccc1)c1cnn[nH]1 + [H] | 3.577
C-H: [c]1nn[nH]c1Cc1ccccc1 + [H] | 5.184
N-H: C1=C(Cc2ccccc2)[N]N=N1 + [H] | 4.535

## COc1ccc(CSCNC(C)=O)cc1

C-O: [CH3] + CC(=O)NCSCc1ccc([O])cc1 | 2.776
C-O: C[O] + CC(=O)NCSCc1cc[c]cc1 | 4.421
C-C: COc1cc[c]cc1 + [CH2]SCNC(C)=O | 4.292
C-S: [CH2]c1ccc(OC)cc1 + CC(=O)NC[S] | 2.821
C-S: COc1ccc(C[S])cc1 + [CH2]NC(C)=O | 3.074
C-N: [CH2]SCc1ccc(OC)cc1 + CC([NH])=O | 3.938
C-N: COc1ccc(CSC[NH])cc1 + C[C]=O | 4.202
C-C: COc1ccc(CSCN[C]=O)cc1 + [CH3] | 3.856
C-H: [CH2]Oc1ccc(CSCNC(C)=O)cc1 + [H] | 4.229
C-H: COc1[c]cc(CSCNC(C)=O)cc1 + [H] | 4.903
C-H: COc1c[c]c(CSCNC(C)=O)cc1 + [H] | 4.894
C-H: COc1ccc([CH]SCNC(C)=O)cc1 + [H] | 3.705
C-H: COc1ccc(CS[CH]NC(C)=O)cc1 + [H] | 3.924
N-H: COc1ccc(CSC[N]C(C)=O)cc1 + [H] | 4.652
C-H: [CH2]C(=O)NCSCc1ccc(OC)cc1 + [H] | 4.283